Reaction enthalpies from bond strengths (calculated, gas phase, 298.15 K, bond dissociation enthalpies in kJ/mol, ±2 kJ/mol)

CC(C)(C)C(O)C=CC(=O)[N+](=O)[O-] + methane (C) → nitromethane (C[N+](=O)[O-]) + CC(C)(C)C(O)C=CC=O
Broken: N-C in CC(C)(C)C(O)C=CC(=O)[N+](=O)[O-] 212.6, C-H in methane (C) 438.0
Formed: N-C in nitromethane (C[N+](=O)[O-]) 253.2, C-H in CC(C)(C)C(O)C=CC=O 378.2
ΔH = 650.6 - 631.4 = 19.2 kJ/mol

CC(C)C(=O)C=CC(O)B(O)O + hydrogen sulfide (S) → OB(O)C(O)S + C=CC(=O)C(C)C
Broken: C-C in CC(C)C(=O)C=CC(O)B(O)O 381.7, S-H in hydrogen sulfide (S) 380.5
Formed: C-S in OB(O)C(O)S 264.0, C-H in C=CC(=O)C(C)C 461.3
ΔH = 762.2 - 725.3 = 36.9 kJ/mol

CC(O)C=CC(=O)C#N + hydrogen chloride (Cl) → CC(O)C=CCl + N#CC=O
Broken: C-C in CC(O)C=CC(=O)C#N 425.8, Cl-H in hydrogen chloride (Cl) 431.1
Formed: C-Cl in CC(O)C=CCl 396.8, C-H in N#CC=O 380.2
ΔH = 856.9 - 777.0 = 79.9 kJ/mol